**Calculated bond lengths and angles (isolated molecules, atoms numbered as in the SMILES, hydrogens last)**

C=CC/C=C/N[C@@H](C=C)S(C)(=O)=O:

bond: length (Å)
C1=C2: 1.332
C2-C3: 1.505
C3-C4: 1.496
C4=C5: 1.336
C5-N6: 1.404
N6-C7: 1.441
C7-C8: 1.501
C8=C9: 1.331
C7-S10: 1.808
S10-C11: 1.765
S10=O12: 1.437
S10=O13: 1.432
C1-H14: 1.080
C1-H15: 1.082
C2-H16: 1.085
C3-H17: 1.094
C3-H18: 1.094
C4-H19: 1.083
C5-H20: 1.083
N6-H21: 1.012
C7-H22: 1.101
C8-H23: 1.083
C9-H24: 1.080
C9-H25: 1.081
C11-H26: 1.087
C11-H27: 1.087
C11-H28: 1.084

angle: value (degrees)
C1-C2-C3: 125.4
C2-C3-C4: 114.5
C3-C4-C5: 122.4
C4-C5-N6: 127.3
C5-N6-C7: 117.7
N6-C7-C8: 115.1
N6-C7-S10: 108.0
C8-C7-S10: 109.4
C7-C8-C9: 123.7
C7-S10-C11: 104.9
C7-S10-O12: 106.7
C7-S10-O13: 107.1
C11-S10-O12: 107.7
C11-S10-O13: 109.0

C=CC/C=C\N[C@@H](C=C)S(C)(=O)=O:

bond: length (Å)
C1=C2: 1.332
C2-C3: 1.505
C3-C4: 1.496
C4=C5: 1.338
C5-N6: 1.395
N6-C7: 1.432
C7-C8: 1.503
C8=C9: 1.330
C7-S10: 1.826
S10-C11: 1.766
S10=O12: 1.437
S10=O13: 1.435
C1-H14: 1.082
C1-H15: 1.080
C2-H16: 1.084
C3-H17: 1.094
C3-H18: 1.095
C4-H19: 1.082
C5-H20: 1.083
N6-H21: 1.010
C7-H22: 1.093
C8-H23: 1.082
C9-H24: 1.079
C9-H25: 1.080
C11-H26: 1.087
C11-H27: 1.088
C11-H28: 1.086

angle: value (degrees)
C1-C2-C3: 125.8
C2-C3-C4: 114.1
C3-C4-C5: 125.9
C4-C5-N6: 126.6
C5-N6-C7: 119.4
N6-C7-C8: 114.2
N6-C7-S10: 110.3
C8-C7-S10: 106.6
C7-C8-C9: 123.2
C7-S10-C11: 104.3
C7-S10-O12: 106.6
C7-S10-O13: 108.4
C11-S10-O12: 107.8
C11-S10-O13: 108.4

C=CC/C=C\N[C@@H](C=C)[S@@](C)=O:

bond: length (Å)
C1=C2: 1.333
C2-C3: 1.504
C3-C4: 1.507
C4=C5: 1.339
C5-N6: 1.397
N6-C7: 1.440
C7-C8: 1.490
C8=C9: 1.333
C7-S10: 1.847
S10-C11: 1.796
S10=O12: 1.487
C1-H13: 1.080
C1-H14: 1.083
C2-H15: 1.085
C3-H16: 1.091
C3-H17: 1.094
C4-H18: 1.080
C5-H19: 1.082
N6-H20: 1.015
C7-H21: 1.098
C8-H22: 1.084
C9-H23: 1.080
C9-H24: 1.082
C11-H25: 1.088
C11-H26: 1.087
C11-H27: 1.087

angle: value (degrees)
C1-C2-C3: 124.4
C2-C3-C4: 111.7
C3-C4-C5: 122.8
C4-C5-N6: 124.2
C5-N6-C7: 117.3
N6-C7-C8: 113.5
N6-C7-S10: 106.4
C8-C7-S10: 110.7
C7-C8-C9: 123.2
C7-S10-C11: 98.1
C7-S10-O12: 104.7
C11-S10-O12: 105.8

C=CC/C=C/N[C@@H](C=C)SC:

bond: length (Å)
C1=C2: 1.332
C2-C3: 1.501
C3-C4: 1.502
C4=C5: 1.339
C5-N6: 1.389
N6-C7: 1.437
C7-C8: 1.506
C8=C9: 1.330
C7-S10: 1.817
S10-C11: 1.801
C1-H12: 1.080
C1-H13: 1.082
C2-H14: 1.085
C3-H15: 1.093
C3-H16: 1.093
C4-H17: 1.083
C5-H18: 1.084
N6-H19: 1.006
C7-H20: 1.094
C8-H21: 1.084
C9-H22: 1.081
C9-H23: 1.080
C11-H24: 1.088
C11-H25: 1.087
C11-H26: 1.087

angle: value (degrees)
C1-C2-C3: 124.4
C2-C3-C4: 111.9
C3-C4-C5: 122.6
C4-C5-N6: 127.3
C5-N6-C7: 121.3
N6-C7-C8: 116.5
N6-C7-S10: 109.8
C8-C7-S10: 106.8
C7-C8-C9: 124.3
C7-S10-C11: 98.9